Calculated conformers (isolated molecules, atoms numbered as in the SMILES, hydrogens last, ±0.1 kcal/mol)

C=C[C@@H]([SiH3])C[C@H](C=C)C(C)C:

| conformer | shape | relative energy (kcal/mol) |
| --- | --- | --- |
| 1 | C1-C2-C3-Si4 105°; C2-C3-C5-C6 58°; C3-C5-C6-C7 -179°; C5-C6-C7-C8 117°; C5-C6-C9-C10 -176° | 0.00 |
| 2 | C1-C2-C3-Si4 -111°; C2-C3-C5-C6 173°; C3-C5-C6-C7 -61°; C5-C6-C7-C8 125°; C5-C6-C9-C10 -168° | 0.22 |
| 3 | C1-C2-C3-Si4 107°; C2-C3-C5-C6 176°; C3-C5-C6-C7 -55°; C5-C6-C7-C8 119°; C5-C6-C9-C10 -56° | 0.50 |
| 4 | C1-C2-C3-Si4 105°; C2-C3-C5-C6 57°; C3-C5-C6-C7 -176°; C5-C6-C7-C8 -9°; C5-C6-C9-C10 -175° | 0.66 |
| 5 | C1-C2-C3-Si4 108°; C2-C3-C5-C6 175°; C3-C5-C6-C7 -62°; C5-C6-C7-C8 124°; C5-C6-C9-C10 56° | 1.20 |

C=C[C@@H]([SiH3])C[C@H](C=C)C(F)(F)F:

| conformer | shape | relative energy (kcal/mol) |
| --- | --- | --- |
| 1 | C1-C2-C3-Si4 -110°; C2-C3-C5-C6 172°; C3-C5-C6-C7 -61°; C5-C6-C7-C8 121°; C5-C6-C9-F10 -177° | 0.00 |
| 2 | C1-C2-C3-Si4 111°; C2-C3-C5-C6 63°; C3-C5-C6-C7 -155°; C5-C6-C7-C8 119°; C5-C6-C9-F10 -178° | 0.69 |
| 3 | C1-C2-C3-Si4 -108°; C2-C3-C5-C6 165°; C3-C5-C6-C7 -72°; C5-C6-C7-C8 -9°; C5-C6-C9-F10 -61° | 1.19 |
| 4 | C1-C2-C3-Si4 110°; C2-C3-C5-C6 59°; C3-C5-C6-C7 -167°; C5-C6-C7-C8 -7°; C5-C6-C9-F10 -66° | 1.34 |
| 5 | C1-C2-C3-Si4 105°; C2-C3-C5-C6 162°; C3-C5-C6-C7 -73°; C5-C6-C7-C8 -6°; C5-C6-C9-F10 -61° | 1.41 |

C=C[C@@H]([SiH3])C[C@@H](C=C)C(N)=O:

| conformer | shape | relative energy (kcal/mol) |
| --- | --- | --- |
| 1 | C1-C2-C3-Si4 107°; C2-C3-C5-C6 62°; C3-C5-C6-C7 64°; C5-C6-C7-C8 -122°; C5-C6-C9-N10 -156° | 0.00 |
| 2 | C1-C2-C3-Si4 -110°; C2-C3-C5-C6 174°; C3-C5-C6-C7 -178°; C5-C6-C7-C8 -115°; C5-C6-C9-N10 123° | 1.33 |
| 3 | C1-C2-C3-Si4 107°; C2-C3-C5-C6 59°; C3-C5-C6-C7 161°; C5-C6-C7-C8 -120°; C5-C6-C9-N10 147° | 1.41 |
| 4 | C1-C2-C3-Si4 106°; C2-C3-C5-C6 176°; C3-C5-C6-C7 -178°; C5-C6-C7-C8 -114°; C5-C6-C9-N10 122° | 1.51 |
| 5 | C1-C2-C3-Si4 107°; C2-C3-C5-C6 57°; C3-C5-C6-C7 56°; C5-C6-C7-C8 101°; C5-C6-C9-N10 147° | 2.00 |

C=C[C@@H]([SiH3])C[C@H](C=C)C(N)=O:

| conformer | shape | relative energy (kcal/mol) |
| --- | --- | --- |
| 1 | C1-C2-C3-Si4 106°; C2-C3-C5-C6 56°; C3-C5-C6-C7 48°; C5-C6-C7-C8 117°; C5-C6-C9-N10 154° | 0.00 |
| 2 | C1-C2-C3-Si4 -112°; C2-C3-C5-C6 174°; C3-C5-C6-C7 -61°; C5-C6-C7-C8 125°; C5-C6-C9-N10 159° | 0.08 |
| 3 | C1-C2-C3-Si4 109°; C2-C3-C5-C6 61°; C3-C5-C6-C7 -176°; C5-C6-C7-C8 -5°; C5-C6-C9-N10 -143° | 0.52 |
| 4 | C1-C2-C3-Si4 -113°; C2-C3-C5-C6 171°; C3-C5-C6-C7 -158°; C5-C6-C7-C8 120°; C5-C6-C9-N10 -166° | 1.15 |

C=C[C@@H]([SiH3])C[C@H](C=C)C1CC1:

| conformer | shape | relative energy (kcal/mol) |
| --- | --- | --- |
| 1 | C1-C2-C3-Si4 102°; C2-C3-C5-C6 65°; C3-C5-C6-C7 -173°; C5-C6-C7-C8 117°; C5-C6-C9-C10 -163° | 0.00 |
| 2 | C1-C2-C3-Si4 107°; C2-C3-C5-C6 175°; C3-C5-C6-C7 -59°; C5-C6-C7-C8 121°; C5-C6-C9-C10 -86° | 0.56 |
| 3 | C1-C2-C3-Si4 105°; C2-C3-C5-C6 57°; C3-C5-C6-C7 -177°; C5-C6-C7-C8 119°; C5-C6-C9-C10 151° | 1.17 |
| 4 | C1-C2-C3-Si4 -110°; C2-C3-C5-C6 172°; C3-C5-C6-C7 -59°; C5-C6-C7-C8 126°; C5-C6-C9-C10 87° | 1.19 |
| 5 | C1-C2-C3-Si4 97°; C2-C3-C5-C6 72°; C3-C5-C6-C7 59°; C5-C6-C7-C8 -128°; C5-C6-C9-C10 -77° | 1.39 |

C=C[C@@H](CC(=O)O)C[C@@H]([SiH3])C=C:

| conformer | shape | relative energy (kcal/mol) |
| --- | --- | --- |
| 1 | C1-C2-C3-C4 117°; C2-C3-C4-C5 -168°; C3-C4-C5-O6 15°; C4-C5-O7-H19 -178°; C2-C3-C8-C9 62° | 0.00 |
| 2 | C1-C2-C3-C4 116°; C2-C3-C4-C5 -168°; C3-C4-C5-O6 14°; C4-C5-O7-H19 -178°; C2-C3-C8-C9 62° | 0.27 |
| 3 | C1-C2-C3-C4 116°; C2-C3-C4-C5 -179°; C3-C4-C5-O6 -119°; C4-C5-O7-H19 -179°; C2-C3-C8-C9 61° | 0.40 |
| 4 | C1-C2-C3-C4 123°; C2-C3-C4-C5 69°; C3-C4-C5-O6 -74°; C4-C5-O7-H19 -179°; C2-C3-C8-C9 176° | 0.62 |
| 5 | C1-C2-C3-C4 1°; C2-C3-C4-C5 70°; C3-C4-C5-O6 54°; C4-C5-O7-H19 -178°; C2-C3-C8-C9 179° | 0.83 |